Enthalpies of isomers of C13H24F2O (computed, gas phase, 298.15 K, ±0.3 kcal/mol):

{"isomer": "CO[C@H]1CC[C@@H](C(F)F)C[C@H]1CCC(C)C", "relative_enthalpy_kcal_per_mol": 0.0}
{"isomer": "CO[C@H]1CC[C@H](C(F)F)C[C@@H]1CCC(C)C", "relative_enthalpy_kcal_per_mol": 0.4}
{"isomer": "CO[C@H]1CC[C@H](C(F)F)C[C@H]1CCC(C)C", "relative_enthalpy_kcal_per_mol": 1.8}
{"isomer": "CO[C@H]1CC[C@@H](C(F)F)C[C@@H]1CCC(C)C", "relative_enthalpy_kcal_per_mol": 2.1}